# Isomers (calculated, isolated molecules, 298.15 K, from a machine-learned potential, ±0.3 kcal/mol)

## C6H11O3P

| isomer | relative enthalpy (kcal/mol) |
| --- | --- |
| CC#CCOP(OC)OC | 37.4 |
| C#CCCP(=O)(OC)OC | 6.1 |
| CC#CCP(=O)(OC)OC | 2.7 |
| CC#CCO[P@@](C)(=O)OC | 0.0 |

## C11H19NO

| isomer | relative enthalpy (kcal/mol) |
| --- | --- |
| C=CC/C=C\CO[C@@H](C=C)N(C)C | 1.1 |
| C=CC/C=C/CO[C@@H](C=C)N(C)C | 0.0 |